Computed geometry and vibrations (gas phase, Å, at the energy minimum)

**CCOB(O)c1nsc(C(=O)O)n1, C5H7BN2O4S**

20
CCOB(O)c1nsc(C(=O)O)n1 C5H7BN2O4S
C 1.3671 -2.6225 -1.5791
C 0.7903 -1.4314 -0.8559
O 1.8707 -0.7073 -0.2689
B 1.7537 0.4141 0.4622
O 2.8921 0.9646 0.9466
C 0.3878 1.1577 0.8092
N 0.4730 2.2592 1.5470
S -1.0253 2.8743 1.7889
C -1.7438 1.6292 0.8861
C -3.2093 1.5073 0.6401
O -4.0026 2.2954 1.0690
O -3.5421 0.4461 -0.0977
N -0.8695 0.7737 0.4177
H 1.9076 -3.2628 -0.8855
H 0.5681 -3.2019 -2.0401
H 2.0558 -2.2976 -2.3560
H 0.2487 -0.7823 -1.5437
H 0.0973 -1.7463 -0.0758
H 2.7063 1.7595 1.4529
H -2.7262 -0.0290 -0.3170

Harmonic vibrations (cm^-1): 18, 67, 74, 76, 129, 135, 143, 206, 219, 268, 296, 312, 387, 470, 511, 533, 569, 591, 625, 650, 689, 758, 774, 775, 816, 841, 892, 956, 1039, 1111, 1130, 1146, 1188, 1239, 1269, 1318, 1322, 1393, 1398, 1423, 1439, 1492, 1494, 1504, 1508, 1534, 1839, 3048, 3051, 3094, 3132, 3142, 3696, 3837
Zero-point energy: 88.0 kcal/mol
Entropy at 298.15 K (vibrations below 60 cm^-1 counted as 60): 479.4 J/(mol K)
Rotational constants (GHz): 1.061, 0.445, 0.315

**CCOB(O/C(C)=N/O)c1nsc(Br)n1, C6H9BBrN3O3S**

24
CCOB(O/C(C)=N/O)c1nsc(Br)n1 C6H9BBrN3O3S
C 0.1251 3.0939 -1.4517
C -1.2014 2.5087 -1.0257
O -1.2621 1.1154 -1.3546
B -0.7045 0.1996 -0.5533
O -0.2217 0.5593 0.6837
C 0.7176 -0.1875 1.3306
C 0.3916 -0.5473 2.7310
N 1.7604 -0.4632 0.6542
O 2.6618 -1.2383 1.4060
C -0.7183 -1.3108 -1.0075
N -0.7156 -1.6506 -2.2832
S -0.7450 -3.2924 -2.3807
C -0.7725 -3.4549 -0.6781
Br -0.8207 -5.1065 0.1803
N -0.7523 -2.3153 -0.0604
H 0.2816 2.9396 -2.5173
H 0.1435 4.1641 -1.2482
H 0.9424 2.6244 -0.9066
H -2.0255 2.9730 -1.5614
H -1.3615 2.6398 0.0437
H -0.0257 0.3208 3.2366
H -0.3627 -1.3337 2.7180
H 1.2735 -0.9012 3.2524
H 3.3920 -1.3372 0.7924

Harmonic vibrations (cm^-1): 26, 38, 44, 51, 58, 90, 103, 112, 136, 170, 225, 241, 245, 284, 297, 320, 335, 382, 411, 449, 473, 525, 545, 579, 627, 673, 697, 746, 806, 816, 865, 881, 923, 1013, 1040, 1050, 1065, 1070, 1130, 1192, 1204, 1294, 1323, 1327, 1380, 1399, 1417, 1420, 1429, 1474, 1483, 1495, 1496, 1500, 1509, 1538, 1735, 3046, 3058, 3069, 3116, 3128, 3131, 3141, 3180, 3853
Zero-point energy: 105.6 kcal/mol
Entropy at 298.15 K (vibrations below 60 cm^-1 counted as 60): 558.6 J/(mol K)
Rotational constants (GHz): 0.627, 0.236, 0.192

**CCOB(OC)c1cnc(N)s1, C6H11BN2O2S**

23
CCOB(OC)c1cnc(N)s1 C6H11BN2O2S
C 2.2462 2.2168 1.6111
C 1.0799 1.5840 0.8927
O 1.2064 0.1714 0.9866
B 0.3807 -0.7049 0.3542
O 0.6238 -2.0355 0.5108
C 1.7164 -2.4629 1.3114
C -0.8283 -0.3526 -0.5515
C -1.4518 0.8165 -0.9009
N -2.5267 0.7455 -1.7474
C -2.7514 -0.5014 -2.0603
N -3.8037 -0.8899 -2.8526
S -1.6783 -1.6486 -1.3427
H 3.1848 1.9148 1.1508
H 2.1695 3.3023 1.5674
H 2.2591 1.9103 2.6551
H 1.0671 1.8811 -0.1574
H 0.1366 1.8931 1.3474
H 2.6576 -2.0833 0.9175
H 1.6037 -2.1175 2.3376
H 1.7237 -3.5484 1.2913
H -1.1536 1.7928 -0.5551
H -4.1793 -0.1363 -3.4041
H -3.6822 -1.7473 -3.3621

Harmonic vibrations (cm^-1): 19, 77, 86, 103, 111, 120, 139, 174, 233, 271, 297, 300, 312, 333, 386, 486, 513, 554, 593, 648, 663, 670, 696, 779, 829, 894, 913, 987, 1062, 1077, 1127, 1144, 1190, 1192, 1212, 1254, 1278, 1319, 1335, 1372, 1379, 1412, 1439, 1493, 1502, 1508, 1509, 1512, 1516, 1536, 1577, 1648, 3029, 3045, 3049, 3075, 3118, 3130, 3137, 3146, 3238, 3576, 3692
Zero-point energy: 114.4 kcal/mol
Entropy at 298.15 K (vibrations below 60 cm^-1 counted as 60): 482.6 J/(mol K)
Rotational constants (GHz): 1.402, 0.478, 0.360

**CCOB(OCCCc1cocn1)c1cnn[nH]1, C10H15BN4O3**

33
CCOB(OCCCc1cocn1)c1cnn[nH]1 C10H15BN4O3
C -2.0481 -2.3815 2.5015
C -1.5591 -0.9518 2.4579
O -0.2073 -0.8902 1.9966
B 0.0692 -0.8824 0.6618
O -0.9527 -0.9214 -0.2243
C -0.7899 -0.7174 -1.6267
C -1.6583 0.4355 -2.0871
C -1.4277 1.7216 -1.2879
C 0.0172 2.0361 -1.1009
C 0.6913 2.3375 0.0314
O 2.0125 2.4999 -0.2783
C 2.0651 2.2710 -1.6040
N 0.9306 1.9985 -2.1555
C 1.5965 -0.8101 0.3432
C 2.4542 -0.8900 -0.7387
N 3.7366 -0.7162 -0.3252
N 3.7337 -0.5306 0.9677
N 2.4654 -0.5916 1.3648
H -1.3984 -2.9861 3.1315
H -3.0583 -2.4195 2.9077
H -2.0629 -2.8071 1.5001
H -1.5565 -0.5115 3.4529
H -2.1932 -0.3476 1.8094
H -1.0765 -1.6384 -2.1330
H 0.2496 -0.5006 -1.8571
H -1.4305 0.6119 -3.1392
H -2.7111 0.1596 -2.0182
H -1.9225 2.5477 -1.8009
H -1.8891 1.6335 -0.3039
H 0.4133 2.4672 1.0605
H 3.0336 2.3273 -2.0673
H 2.2401 -1.0685 -1.7765
H 2.2332 -0.4848 2.3376

Harmonic vibrations (cm^-1): 26, 40, 52, 64, 70, 84, 85, 109, 137, 177, 196, 208, 234, 267, 291, 323, 344, 380, 445, 473, 523, 607, 628, 631, 659, 666, 710, 717, 744, 766, 808, 817, 860, 864, 888, 889, 930, 963, 980, 997, 1022, 1061, 1073, 1084, 1096, 1108, 1113, 1129, 1152, 1162, 1184, 1204, 1206, 1245, 1252, 1270, 1297, 1312, 1322, 1340, 1344, 1359, 1375, 1381, 1401, 1416, 1424, 1436, 1459, 1479, 1490, 1496, 1508, 1522, 1532, 1552, 1586, 1639, 3047, 3047, 3054, 3059, 3072, 3089, 3105, 3107, 3127, 3139, 3146, 3276, 3284, 3291, 3652
Zero-point energy: 167.5 kcal/mol
Entropy at 298.15 K (vibrations below 60 cm^-1 counted as 60): 560.0 J/(mol K)
Rotational constants (GHz): 0.516, 0.416, 0.290